# Computed conformers (gas phase, atoms numbered as in the SMILES, hydrogens last, ±0.1 kcal/mol)

## CO[C@H]1CCN[C@H](Cl)N1C=O

conformer,shape,ΔE (kcal/mol)
1,C1-O2-C3-C4 176°; C7-N9-C10-O11 4°,0.00
2,C1-O2-C3-C4 85°; C7-N9-C10-O11 9°,0.61
3,C1-O2-C3-C4 -53°; C7-N9-C10-O11 13°,0.65
4,C1-O2-C3-C4 -63°; C7-N9-C10-O11 4°,2.66
5,C1-O2-C3-C4 102°; C7-N9-C10-O11 160°,5.30

## CO[C@H]1CCN[C@@H](/N=N/[C@H]2C[C@H]2/C=N\O)N1

conformer,shape,ΔE (kcal/mol)
1,C1-O2-C3-C4 173°; N6-C7-N8-N9 -161°; N8-N9-C10-C11 147°; C11-C12-C13-N14 -151°; C13-N14-O15-H32 -180°; O2 on C3 axial; N8 on C7 axial,0.00
2,C1-O2-C3-C4 169°; N6-C7-N8-N9 -122°; N8-N9-C10-C11 146°; C11-C12-C13-N14 -147°; C13-N14-O15-H32 -179°; O2 on C3 equatorial; N8 on C7 equatorial,0.36
3,C1-O2-C3-C4 170°; N6-C7-N8-N9 50°; N8-N9-C10-C11 147°; C11-C12-C13-N14 -157°; C13-N14-O15-H32 180°; O2 on C3 equatorial; N8 on C7 equatorial,1.26
4,C1-O2-C3-C4 170°; N6-C7-N8-N9 54°; N8-N9-C10-C11 148°; C11-C12-C13-N14 -159°; C13-N14-O15-H32 180°; O2 on C3 equatorial; N8 on C7 equatorial,1.28
5,C1-O2-C3-C4 -56°; N6-C7-N8-N9 -31°; N8-N9-C10-C11 145°; C11-C12-C13-N14 -139°; C13-N14-O15-H32 -179°; O2 on C3 equatorial; N8 on C7 equatorial,3.69

## CO[C@H]1CCN[C@]1(NO)[C@@H](/C=N\O)Sc1ccccc1

conformer,shape,ΔE (kcal/mol)
1,C1-O2-C3-C4 151°; N6-C7-N8-O9 41°; C7-N8-O9-H31 81°; N6-C7-C10-C11 -65°; C7-C10-C11-N12 -110°; hydrogen bond O9-H···O2 2.04 Å,0.00
2,C1-O2-C3-C4 82°; N6-C7-N8-O9 -57°; C7-N8-O9-H31 -126°; N6-C7-C10-C11 46°; C7-C10-C11-N12 -130°,1.98
3,C1-O2-C3-C4 67°; N6-C7-N8-O9 -162°; C7-N8-O9-H31 -93°; N6-C7-C10-C11 -174°; C7-C10-C11-N12 -152°; hydrogen bond O9-H···O2 2.26 Å,2.72
4,C1-O2-C3-C4 153°; N6-C7-N8-O9 -44°; C7-N8-O9-H31 42°; N6-C7-C10-C11 -67°; C7-C10-C11-N12 -109°; hydrogen bond O9-H···N6 2.05 Å,3.49
5,C1-O2-C3-C4 70°; N6-C7-N8-O9 -170°; C7-N8-O9-H31 -51°; N6-C7-C10-C11 73°; C7-C10-C11-N12 -137°; hydrogen bond O9-H···O2 1.99 Å,4.70

## CO[C@H]1CCN[C@@]1(NO)[C@H](/C=N/O)Sc1ccccc1

conformer,shape,ΔE (kcal/mol)
1,C1-O2-C3-C4 115°; N6-C7-N8-O9 176°; C7-N8-O9-H31 130°; N6-C7-C10-C11 71°; C7-C10-C11-N12 122°,0.00
2,C1-O2-C3-C4 81°; N6-C7-N8-O9 61°; C7-N8-O9-H31 110°; N6-C7-C10-C11 -177°; C7-C10-C11-N12 112°,0.34
3,C1-O2-C3-C4 88°; N6-C7-N8-O9 170°; C7-N8-O9-H31 -76°; N6-C7-C10-C11 -65°; C7-C10-C11-N12 -67°; hydrogen bond O9-H···N12 2.12 Å,1.03
4,C1-O2-C3-C4 158°; N6-C7-N8-O9 -52°; C7-N8-O9-H31 -125°; N6-C7-C10-C11 -32°; C7-C10-C11-N12 126°,1.16
5,C1-O2-C3-C4 82°; N6-C7-N8-O9 68°; C7-N8-O9-H31 112°; N6-C7-C10-C11 -38°; C7-C10-C11-N12 111°,1.45

## CO[C@H]1CCN[C@H]1C#N

conformer,shape,ΔE (kcal/mol)
1,C1-O2-C3-C4 175°,0.00
2,C1-O2-C3-C4 82°,1.11
3,C1-O2-C3-C4 176°,2.27
4,C1-O2-C3-C4 152°,2.56
5,C1-O2-C3-C4 67°,3.13

## CO[C@H]1CCN[C@H]1C(=O)Oc1ccnnn1

conformer,shape,ΔE (kcal/mol)
1,C1-O2-C3-C4 85°; N6-C7-C8-O9 7°; C7-C8-O10-C11 -169°; C8-O10-C11-C12 42°,0.00
2,C1-O2-C3-C4 92°; N6-C7-C8-O9 4°; C7-C8-O10-C11 -171°; C8-O10-C11-C12 -48°,0.26
3,C1-O2-C3-C4 164°; N6-C7-C8-O9 25°; C7-C8-O10-C11 -168°; C8-O10-C11-C12 47°,1.18
4,C1-O2-C3-C4 165°; N6-C7-C8-O9 25°; C7-C8-O10-C11 -171°; C8-O10-C11-C12 -40°,1.71
5,C1-O2-C3-C4 78°; N6-C7-C8-O9 -163°; C7-C8-O10-C11 168°; C8-O10-C11-C12 -44°,2.57